**Computed bonds broken and formed (isolated molecules, 298.15 K, bond dissociation enthalpies in kJ/mol, from a machine-learned potential, ±2 kJ/mol)**

COc1ccc(C#N)[nH]1 + ClCl -> Cl + COc1cc(Cl)c(C#N)[nH]1: ΔH -109.0 kJ/mol
  broken: H-C in COc1ccc(C#N)[nH]1 503.3, Cl-Cl in ClCl 242.0
  formed: H-Cl in Cl 431.1, C-Cl in COc1cc(Cl)c(C#N)[nH]1 423.2